Computed enthalpies of isomers (isolated molecules, 298.15 K)

C10H19NOS (±0.2 kcal/mol):

isomer	ΔH relative to the lowest isomer listed (kcal/mol)
OCC[C@@]12CCC[C@H]1CCNCS2	0.8
OCC[C@@]12CCC[C@@H]1CCNCS2	0.0

C11H12F3N3O4 (±0.3 kcal/mol):

isomer	ΔH relative to the lowest isomer listed (kcal/mol)
O=C(O)[C@@H]1CC[C@@H](CC(F)(F)F)[C@@]1(O)Oc1ccnnn1	3.4
O=C(O)[C@@H]1CC[C@H](CC(F)(F)F)[C@]1(O)Oc1ccnnn1	1.5
O=C(O)[C@@H]1CC[C@@H](CC(F)(F)F)[C@]1(O)Oc1ccnnn1	0.5
O=C(O)[C@@H]1CC[C@H](CC(F)(F)F)[C@@]1(O)Oc1ccnnn1	0.0

C13H19N7O3 (±0.3 kcal/mol):

isomer	ΔH relative to the lowest isomer listed (kcal/mol)
N[C@@]12CC[C@@H](Nc3cnncn3)C[C@H]1CO[C@H]2/C=N\O/C=N/O	2.7
N[C@@]12CC[C@H](Nc3cnncn3)C[C@@H]1CO[C@@H]2/C=N/O/C=N\O	2.6
N[C@@]12CC[C@@H](Nc3cnncn3)C[C@@H]1CO[C@@H]2/C=N/O/C=N/O	0.7
N[C@@]12CC[C@@H](Nc3cnncn3)C[C@@H]1CO[C@H]2/C=N\O/C=N\O	0.0

C3H6N2O2 (±0.17 kcal/mol):

isomer	ΔH relative to the lowest isomer listed (kcal/mol)
C/N=C\C[N+](=O)[O-]	4.1
C/N=C/C[N+](=O)[O-]	0.0

C8H12O3 (±0.5 kcal/mol):

isomer	ΔH relative to the lowest isomer listed (kcal/mol)
C#CCC[C@@H](O)[C@H](O)[C@@H]1CO1	74.3
CC(=O)O/C=C/[C@@H](O)C1CC1	34.1
C=CC(C=C)OC(=O)CCO	30.2
C=C[C@@H](O)OC(=O)CC(=C)C	21.3
CC(=O)O[C@@H]1CCC[C@H]1C=O	0.0

C11H8F4O2 (±0.3 kcal/mol):

isomer	ΔH relative to the lowest isomer listed (kcal/mol)
O=C(/C=C(/O)C(F)(F)F)Cc1ccc(F)cc1	13.0
O=C(/C=C(\O)C(F)(F)F)Cc1ccc(F)cc1	0.0

C6H12N3O3PS2 (±0.7 kcal/mol):

isomer	ΔH relative to the lowest isomer listed (kcal/mol)
C[P@@](CS(=O)(=O)CCCO)c1nnns1	29.2
CP(C)NCOc1nc(S(C)(=O)=O)ns1	0.0

C8H15BN4O4S (±0.3 kcal/mol):

isomer	ΔH relative to the lowest isomer listed (kcal/mol)
CC[C@@H](B(O)O)[C@@](C)(CC(N)=O)Sc1nnno1	3.5
CC[C@@H](B(O)O)[C@](C)(CC(N)=O)Sc1nnno1	0.0